# Proton affinities (computed, isolated molecules, 298.15 K, ±0.5 kcal/mol)

## C=CC1CC(C(C)=O)OC1=O

| ion formed | atom | proton affinity (kcal/mol) |
| --- | --- | --- |
| C=CC1CC(C(C)=O)OC1=[OH+] | O | 202.3 |
| C=CC1CC(C(C)=[OH+])OC1=O | O | 196.1 |
| C=CC1CC(C(C)=O)[OH+]C1=O | O | 189.5 |

## C=CC1CC(C(N)=O)C(=O)O1

| ion formed | atom | proton affinity (kcal/mol) |
| --- | --- | --- |
| C=CC1CC(C(N)=[OH+])C(=O)O1 | O | 210.5 |
| C=CC1CC(C(N)=O)C(=[OH+])O1 | O | 208.7 |
| C=CC1CC(C(N)=O)C(=O)[OH+]1 | O | 183.6 |